# Computed bond dissociation enthalpies (isolated molecules, 298.15 K, some bonds left out, ±0.5 kcal/mol)

## C=CCCCCCN

{"bond": "C-C", "radicals_formed": "[CH]=C + [CH2]CCCCN", "bond_dissociation_enthalpy_kcal_per_mol": 100.2}
{"bond": "C-C", "radicals_formed": "[CH2]C=C + [CH2]CCCN", "bond_dissociation_enthalpy_kcal_per_mol": 74.5}
{"bond": "C-C", "radicals_formed": "[CH2]CC=C + [CH2]CCN", "bond_dissociation_enthalpy_kcal_per_mol": 88.9}
{"bond": "C-C", "radicals_formed": "[CH2]CCC=C + [CH2]CN", "bond_dissociation_enthalpy_kcal_per_mol": 89.0}
{"bond": "C-C", "radicals_formed": "[CH2]CCCC=C + [CH2]N", "bond_dissociation_enthalpy_kcal_per_mol": 81.7}
{"bond": "C-N", "radicals_formed": "[CH2]CCCCC=C + [NH2]", "bond_dissociation_enthalpy_kcal_per_mol": 85.2}
{"bond": "C-H", "radicals_formed": "[CH]=CCCCCCN + [H]", "bond_dissociation_enthalpy_kcal_per_mol": 111.1}
{"bond": "C-H", "radicals_formed": "C=[C]CCCCCN + [H]", "bond_dissociation_enthalpy_kcal_per_mol": 107.6}
{"bond": "C-H", "radicals_formed": "C=C[CH]CCCCN + [H]", "bond_dissociation_enthalpy_kcal_per_mol": 85.1}
{"bond": "C-H", "radicals_formed": "C=CC[CH]CCCN + [H]", "bond_dissociation_enthalpy_kcal_per_mol": 99.2}
{"bond": "C-H", "radicals_formed": "C=CCC[CH]CCN + [H]", "bond_dissociation_enthalpy_kcal_per_mol": 97.9}
{"bond": "C-H", "radicals_formed": "C=CCCC[CH]CN + [H]", "bond_dissociation_enthalpy_kcal_per_mol": 99.1}
{"bond": "C-H", "radicals_formed": "C=CCCCC[CH]N + [H]", "bond_dissociation_enthalpy_kcal_per_mol": 92.2}
{"bond": "N-H", "radicals_formed": "C=CCCCCC[NH] + [H]", "bond_dissociation_enthalpy_kcal_per_mol": 100.2}

## CC(=O)NCCCCF

{"bond": "C-C", "radicals_formed": "[CH3] + O=[C]NCCCCF", "bond_dissociation_enthalpy_kcal_per_mol": 88.5}
{"bond": "C-N", "radicals_formed": "C[C]=O + [NH]CCCCF", "bond_dissociation_enthalpy_kcal_per_mol": 96.7}
{"bond": "C-N", "radicals_formed": "CC([NH])=O + [CH2]CCCF", "bond_dissociation_enthalpy_kcal_per_mol": 96.8}
{"bond": "C-C", "radicals_formed": "[CH2]NC(C)=O + [CH2]CCF", "bond_dissociation_enthalpy_kcal_per_mol": 84.4}
{"bond": "C-C", "radicals_formed": "[CH2]CNC(C)=O + [CH2]CF", "bond_dissociation_enthalpy_kcal_per_mol": 91.9}
{"bond": "C-C", "radicals_formed": "[CH2]CCNC(C)=O + [CH2]F", "bond_dissociation_enthalpy_kcal_per_mol": 92.9}
{"bond": "C-F", "radicals_formed": "[CH2]CCCNC(C)=O + [F]", "bond_dissociation_enthalpy_kcal_per_mol": 114.1}
{"bond": "C-H", "radicals_formed": "[CH2]C(=O)NCCCCF + [H]", "bond_dissociation_enthalpy_kcal_per_mol": 99.9}
{"bond": "C-H", "radicals_formed": "CC(=O)N[CH]CCCF + [H]", "bond_dissociation_enthalpy_kcal_per_mol": 93.8}
{"bond": "C-H", "radicals_formed": "CC(=O)NC[CH]CCF + [H]", "bond_dissociation_enthalpy_kcal_per_mol": 99.8}
{"bond": "C-H", "radicals_formed": "CC(=O)NCC[CH]CF + [H]", "bond_dissociation_enthalpy_kcal_per_mol": 99.0}
{"bond": "C-H", "radicals_formed": "CC(=O)NCCC[CH]F + [H]", "bond_dissociation_enthalpy_kcal_per_mol": 99.9}

## CC(C)(C)CCCCS

{"bond": "C-C", "radicals_formed": "[CH3] + C[C](C)CCCCS", "bond_dissociation_enthalpy_kcal_per_mol": 87.0}
{"bond": "C-C", "radicals_formed": "C[C](C)C + [CH2]CCCS", "bond_dissociation_enthalpy_kcal_per_mol": 85.8}
{"bond": "C-C", "radicals_formed": "[CH2]C(C)(C)C + [CH2]CCS", "bond_dissociation_enthalpy_kcal_per_mol": 88.7}
{"bond": "C-C", "radicals_formed": "[CH2]CC(C)(C)C + [CH2]CS", "bond_dissociation_enthalpy_kcal_per_mol": 87.6}
{"bond": "C-C", "radicals_formed": "[CH2]CCC(C)(C)C + [CH2]S", "bond_dissociation_enthalpy_kcal_per_mol": 83.3}
{"bond": "C-S", "radicals_formed": "[CH2]CCCC(C)(C)C + [SH]", "bond_dissociation_enthalpy_kcal_per_mol": 74.8}
{"bond": "C-H", "radicals_formed": "[CH2]C(C)(C)CCCCS + [H]", "bond_dissociation_enthalpy_kcal_per_mol": 102.0}
{"bond": "C-H", "radicals_formed": "CC(C)(C)[CH]CCCS + [H]", "bond_dissociation_enthalpy_kcal_per_mol": 99.1}
{"bond": "C-H", "radicals_formed": "CC(C)(C)C[CH]CCS + [H]", "bond_dissociation_enthalpy_kcal_per_mol": 98.1}
{"bond": "C-H", "radicals_formed": "CC(C)(C)CC[CH]CS + [H]", "bond_dissociation_enthalpy_kcal_per_mol": 98.1}
{"bond": "C-H", "radicals_formed": "CC(C)(C)CCC[CH]S + [H]", "bond_dissociation_enthalpy_kcal_per_mol": 94.2}
{"bond": "S-H", "radicals_formed": "CC(C)(C)CCCC[S] + [H]", "bond_dissociation_enthalpy_kcal_per_mol": 86.8}